Computed deprotonation enthalpies of CC(=O)OCCC(=O)O (gas phase, 298.15 K, from a machine-learned potential, ±0.02 eV)

| ion formed | atom | deprotonation enthalpy (eV) |
| --- | --- | --- |
| CC(=O)OCCC(=O)[O-] | O | 14.755 |
| CC(=O)OC[CH-]C(=O)O | C | 15.487 |
| [CH2-]C(=O)OCCC(=O)O | C | 15.932 |